Bonds broken and formed, calculated (isolated molecules, 298.15 K, bond dissociation enthalpies in kJ/mol, ±3 kJ/mol):

CC(=O)Cc1ccc(CC(=O)O)[nH]1 + chlorine, ClCl -> CC(=O)Cc1ccc(Cl)[nH]1 + O=C(O)CCl: ΔH -54 kJ/mol
  broken: C-C in CC(=O)Cc1ccc(CC(=O)O)[nH]1 446, Cl-Cl in chlorine, ClCl 242
  formed: C-Cl in CC(=O)Cc1ccc(Cl)[nH]1 425, C-Cl in O=C(O)CCl 317

CC(=O)Nc1ccc(Cc2ccccc2)[nH]1 + methane, C -> Cc1ccc(Cc2ccccc2)[nH]1 + acetamide, CC(N)=O: ΔH 3 kJ/mol
  broken: C-N in CC(=O)Nc1ccc(Cc2ccccc2)[nH]1 496, C-H in methane, C 438
  formed: C-C in Cc1ccc(Cc2ccccc2)[nH]1 464, N-H in acetamide, CC(N)=O 467

CC(=O)Nc1ccc(OC(C)=O)[nH]1 + bromine, BrBr -> CC(=O)OBr + CC(=O)Nc1ccc(Br)[nH]1: ΔH 88 kJ/mol
  broken: O-C in CC(=O)Nc1ccc(OC(C)=O)[nH]1 438, Br-Br in bromine, BrBr 192
  formed: O-Br in CC(=O)OBr 178, C-Br in CC(=O)Nc1ccc(Br)[nH]1 364

CC(=O)Nc1ccc[nH]1 + hydrogen chloride, Cl -> chloromethane, CCl + O=CNc1ccc[nH]1: ΔH 57 kJ/mol
  broken: C-C in CC(=O)Nc1ccc[nH]1 378, Cl-H in hydrogen chloride, Cl 431
  formed: C-Cl in chloromethane, CCl 350, C-H in O=CNc1ccc[nH]1 402